**Binding of pairs of molecules (calculated, isolated molecules, best geometry found, against the relaxed molecules far apart, ±0.4 kJ/mol)**

{"pair": "C/C(O)=C/N with CCO", "interaction_energy_kj_per_mol": -35}
{"pair": "C/N=N/CS with NC=O", "interaction_energy_kj_per_mol": -33}
{"pair": "COC[C@@H](C)Cl with N", "interaction_energy_kj_per_mol": -16}